# Enthalpies of isomers, calculated (gas phase, 298.15 K)

## C11H13NO3 (±0.03 eV)

isomer: enthalpy above the lowest of these (eV)
CC(=O)[C@H](Cc1ccc(N)cc1)C(=O)O: 0.000
Cc1ccc(CC(=N)OCC(=O)O)cc1: 0.361
COc1ccc(CC(=N)OC(C)=O)cc1: 1.029
COc1ccc(/C=C/[C@H](O)C(N)=O)cc1: 1.120
COCCC(=O)/C=C(\O)c1ccncc1: 1.550
N#C[C@](O)(CCCO)Oc1ccccc1: 1.611
COC[C@](O)(OC)c1ccc(C#N)cc1: 1.772
O=C(/C=C/[C@H](O)c1ccncc1)CCO: 1.808
C/N=C(/COc1ccccc1)C(=O)OC: 1.859
COCC(=O)O/N=C/c1ccc(C)cc1: 2.732
Cc1ccc([C@H](CC=O)C[N+](=O)[O-])cc1: 3.494
COC/C(C)=C\c1ccc([N+](=O)[O-])cc1: 4.370

## C11H10FNO2 (±0.011 eV)

O=C1N[C@H](c2ccc(F)cc2)[C@H]1[C@@H]1CO1: 0.000
O=C1N[C@H](c2ccc(F)cc2)[C@@H]1[C@H]1CO1: 0.024
O=C1N[C@H](c2ccc(F)cc2)[C@H]1[C@H]1CO1: 0.054
O=C1N[C@H](c2ccc(F)cc2)[C@@H]1[C@@H]1CO1: 0.062

## C7H8BrNO (±0.009 eV)

C=C[C@H](Br)O/C=C\CC#N: 0.000
C=C[C@H](Br)O/C=C/CC#N: 0.008

## C5H6BrFO (±0.008 eV)

C=C(F)CO/C=C\Br: 0.000
C=C(F)CO/C=C/Br: 0.019

## C12H23N3O2S2 (±0.013 eV)

O=S(=O)(N[C@H]1CCCN1)[C@H]1NC[C@H]2CCSCC[C@@H]21: 0.000
O=S(=O)(N[C@H]1CCCN1)[C@H]1NC[C@@H]2CCSCC[C@H]21: 0.069
O=S(=O)(N[C@H]1CCCN1)[C@@H]1NC[C@H]2CCSCC[C@H]21: 0.145
O=S(=O)(N[C@H]1CCCN1)[C@H]1NC[C@@H]2CCSCC[C@@H]21: 0.251

## C11H14N2 (±0.01 eV)

C(=N\c1ccccc1)/[C@H]1CCCN1: 0.000
C(=N/c1ccccc1)/[C@H]1CCCN1: 0.130